Proton affinities of CN1CCC(c2ccccc2)CC1=O, calculated (isolated molecules, 298.15 K, ±0.6 kcal/mol)

ion formed: atom | proton affinity (kcal/mol)
CN1CCC(c2ccccc2)CC1=[OH+]: O | 223.2